**Enthalpies of homolysis of C=CCNC(=O)C(CN)C(C)(C)C (calculated, gas phase, 298.15 K, ±2 kJ/mol)**

| bond | radicals formed | enthalpy of homolysis (kJ/mol) |
| --- | --- | --- |
| C-H | [CH]=CCNC(=O)C(CN)C(C)(C)C + hydrogen atom ([H]) | 467.3 |
| C-H | C=[C]CNC(=O)C(CN)C(C)(C)C + hydrogen atom ([H]) | 457.4 |
| N-H | C=CC[N]C(=O)C(CN)C(C)(C)C + hydrogen atom ([H]) | 452.2 |
| C-H | [CH2]C(C)(C)C(CN)C(=O)NCC=C + hydrogen atom ([H]) | 427.0 |
| N-H | C=CCNC(=O)C(C[NH])C(C)(C)C + hydrogen atom ([H]) | 416.5 |
| C-N | C=CC[NH] + CC(C)(C)C([C]=O)CN | 406.1 |
| C-H | C=CCNC(=O)[C](CN)C(C)(C)C + hydrogen atom ([H]) | 392.1 |
| C-C | vinyl radical ([CH]=C) + [CH2]NC(=O)C(CN)C(C)(C)C | 389.9 |
| C-H | C=CCNC(=O)C([CH]N)C(C)(C)C + hydrogen atom ([H]) | 388.8 |
| C-C | C=CCN[C]=O + CC(C)(C)[CH]CN | 366.2 |
| C-N | [CH2]C(C(=O)NCC=C)C(C)(C)C + amino radical ([NH2]) | 359.6 |
| C-C | C=CCNC(=O)C(CN)[C](C)C + methyl radical ([CH3]) | 356.1 |
| C-N | allyl radical ([CH2]C=C) + CC(C)(C)C(CN)C([NH])=O | 341.8 |
| C-C | C=CCNC(=O)[CH]CN + tert-butyl radical (C[C](C)C) | 333.0 |
| C-H | C=C[CH]NC(=O)C(CN)C(C)(C)C + hydrogen atom ([H]) | 332.6 |
| C-C | C=CCNC(=O)[CH]C(C)(C)C + [CH2]N | 319.8 |